Bonds broken and formed, computed (isolated molecules, 298.15 K, bond dissociation enthalpies in kcal/mol, ±0.5 kcal/mol)

Nc1nc(O)co1 + BrBr -> NBr + Oc1coc(Br)n1: ΔH 25.4 kcal/mol
  broken: N-C in Nc1nc(O)co1 115.7, Br-Br in BrBr 46.0
  formed: N-Br in NBr 52.1, C-Br in Oc1coc(Br)n1 84.2